Reaction energies, calculated (gas phase, 298.15 K, from a machine-learned potential, ±0.6 kcal/mol)

{"reaction": "CC(=O)N1CC1C + chlorine (ClCl) = CC1CN1C(=O)CCl + hydrogen chloride (Cl)", "delta_h_kcal_per_mol": -25.1}